# Enthalpies of isomers, computed (gas phase, 298.15 K)

## C13H25N3 (±3 kJ/mol)

{"isomer": "C1CC(C[C@@H]2C[C@H]3CCNC[C@@H]3N2)CCN1", "relative_enthalpy_kj_per_mol": 0}
{"isomer": "C1CCN[C@@H]2NCN[C@@H]3CCCC[C@]23CC1", "relative_enthalpy_kj_per_mol": 2}
{"isomer": "CC(C)(C)[C@@H]1CNCN1/C=N/C1CCCC1", "relative_enthalpy_kj_per_mol": 7}
{"isomer": "C1CC[C@@H]2CCCCN[C@]23NCN[C@H]3CC1", "relative_enthalpy_kj_per_mol": 25}
{"isomer": "CN(C1CCCC1)[C@@H]1NCN[C@@H]2CCC[C@@H]12", "relative_enthalpy_kj_per_mol": 27}
{"isomer": "CN(C)[C@@]12CCC[C@@]13CCC[C@@]3(NN)CC2", "relative_enthalpy_kj_per_mol": 102}
{"isomer": "CN([C@@H]1CCNC1)[C@@H]1N[C@H]2CCCCC[C@H]21", "relative_enthalpy_kj_per_mol": 110}
{"isomer": "C[C@@H]1CCCCC[C@H]2CCN[C@@H]3CNN[C@@]213", "relative_enthalpy_kj_per_mol": 111}
{"isomer": "C[C@@]12CNN[C@@H]1C[C@H](CCCC1CCC1)N2", "relative_enthalpy_kj_per_mol": 132}
{"isomer": "C#CCN1C[C@@H](NCC)CC[C@]1(C)N(C)C", "relative_enthalpy_kj_per_mol": 224}

## C14H26BNO6S (±1.4 kJ/mol)

{"isomer": "CS[C@@H]1C[C@@H]2[C@@H](CCO1)[C@@H](CO)[C@@H](B(O)O)C[C@H]2/C=N/OCO", "relative_enthalpy_kj_per_mol": 0}
{"isomer": "CS[C@@H]1C[C@@H]2[C@@H](CCO1)[C@H](CO)[C@@H](B(O)O)C[C@H]2/C=N\\OCO", "relative_enthalpy_kj_per_mol": 20}
{"isomer": "CS[C@@H]1C[C@@H]2[C@H](CCO1)[C@H](CO)[C@@H](B(O)O)C[C@H]2/C=N\\OCO", "relative_enthalpy_kj_per_mol": 20}
{"isomer": "CS[C@@H]1C[C@H]2[C@@H](CCO1)[C@@H](CO)[C@H](B(O)O)C[C@H]2/C=N\\OCO", "relative_enthalpy_kj_per_mol": 31}

## C10H13NOS (±1 kJ/mol)

{"isomer": "C=C[C@@H](c1ccc(N)cc1)[S@](C)=O", "relative_enthalpy_kj_per_mol": 0}
{"isomer": "C=C[C@@H](c1ccc(N)cc1)[S@@](C)=O", "relative_enthalpy_kj_per_mol": 2}